Conformers, computed (isolated molecules, atoms numbered as in the SMILES, hydrogens last, from a machine-learned potential, ±0.004 eV)

O=C[C@@]12C[C@@H](CCCC3CCOCC3)SC[C@H]1CCCS2:

conformer: shape | energy above the lowest (eV)
- 1: O1-C2-C3-C4 16°; C4-C5-C6-C7 -162°; C5-C6-C7-C8 -174°; C6-C7-C8-C9 59°; C7-C8-C9-C10 54°; C2 on C3 axial; S21 on C3 equatorial; C6 on C5 axial; C18 on C17 equatorial; C2 on C3 axial; C4 on C3 equatorial; C16 on C17 equatorial; C8 on C9 equatorial | 0.000
- 2: O1-C2-C3-C4 15°; C4-C5-C6-C7 -164°; C5-C6-C7-C8 179°; C6-C7-C8-C9 172°; C7-C8-C9-C10 62° | 0.224
- 3: O1-C2-C3-C4 -152°; C4-C5-C6-C7 -168°; C5-C6-C7-C8 -171°; C6-C7-C8-C9 -60°; C7-C8-C9-C10 171° | 0.228
- 4: O1-C2-C3-C4 -112°; C4-C5-C6-C7 53°; C5-C6-C7-C8 178°; C6-C7-C8-C9 -173°; C7-C8-C9-C10 174° | 0.253
- 5: O1-C2-C3-C4 -151°; C4-C5-C6-C7 -54°; C5-C6-C7-C8 -61°; C6-C7-C8-C9 -179°; C7-C8-C9-C10 -62° | 0.256

O=C[C@@]12C[C@H](CCCC3CCOCC3)SC[C@H]1CCCS2:

- 1: O1-C2-C3-C4 -142°; C4-C5-C6-C7 174°; C5-C6-C7-C8 -177°; C6-C7-C8-C9 -178°; C7-C8-C9-C10 -64°; C2 on C3 axial; S21 on C3 equatorial; C6 on C5 equatorial; C18 on C17 equatorial; C2 on C3 axial; C4 on C3 equatorial; C16 on C17 equatorial; C8 on C9 equatorial | 0.000
- 2: O1-C2-C3-C4 -141°; C4-C5-C6-C7 63°; C5-C6-C7-C8 169°; C6-C7-C8-C9 174°; C7-C8-C9-C10 57°; C2 on C3 axial; S21 on C3 equatorial; C6 on C5 equatorial; C18 on C17 equatorial; C2 on C3 axial; C4 on C3 equatorial; C16 on C17 equatorial; C8 on C9 equatorial | 0.060
- 3: O1-C2-C3-C4 -142°; C4-C5-C6-C7 65°; C5-C6-C7-C8 175°; C6-C7-C8-C9 170°; C7-C8-C9-C10 63°; C2 on C3 axial; S21 on C3 equatorial; C6 on C5 equatorial; C18 on C17 equatorial; C2 on C3 axial; C4 on C3 equatorial; C16 on C17 equatorial; C8 on C9 axial | 0.108
- 4: O1-C2-C3-C4 2°; C4-C5-C6-C7 -177°; C5-C6-C7-C8 -58°; C6-C7-C8-C9 -180°; C7-C8-C9-C10 62°; C2 on C3 axial; S21 on C3 equatorial; C6 on C5 equatorial; C18 on C17 equatorial; C2 on C3 axial; C4 on C3 equatorial; C16 on C17 equatorial; C8 on C9 equatorial | 0.171
- 5: O1-C2-C3-C4 3°; C4-C5-C6-C7 -57°; C5-C6-C7-C8 -169°; C6-C7-C8-C9 96°; C7-C8-C9-C10 -59°; C2 on C3 axial; S21 on C3 equatorial; C6 on C5 equatorial; C18 on C17 equatorial; C2 on C3 axial; C4 on C3 equatorial; C16 on C17 equatorial; C8 on C9 equatorial | 0.239

O=C[C@@]12C[C@@H]3CSC[C@@H](CCO)[C@H]3[C@@H]1S[C@@H](/N=C\[C@H]1CCSC1)C2:

- 1: O1-C2-C3-C4 -92°; C8-C9-C10-C11 -57°; C9-C10-C11-O12 73°; C10-C11-O12-H38 45°; S15-C16-N17-C18 -72°; C4 on C5 equatorial; C10 on C9 axial; C14 on C13 equatorial | 0.000
- 2: O1-C2-C3-C4 -90°; C8-C9-C10-C11 -56°; C9-C10-C11-O12 -60°; C10-C11-O12-H38 67°; S15-C16-N17-C18 -74°; C4 on C5 equatorial; C10 on C9 axial; C14 on C13 equatorial | 0.034
- 3: O1-C2-C3-C4 49°; C8-C9-C10-C11 -49°; C9-C10-C11-O12 -54°; C10-C11-O12-H38 -176°; S15-C16-N17-C18 -105°; C4 on C5 equatorial; C10 on C9 axial; C14 on C13 equatorial | 0.075
- 4: O1-C2-C3-C4 3°; C8-C9-C10-C11 -58°; C9-C10-C11-O12 72°; C10-C11-O12-H38 47°; S15-C16-N17-C18 -108°; C4 on C5 equatorial; C10 on C9 axial; C14 on C13 equatorial | 0.099
- 5: O1-C2-C3-C4 4°; C8-C9-C10-C11 -53°; C9-C10-C11-O12 -54°; C10-C11-O12-H38 -177°; S15-C16-N17-C18 -89°; C4 on C5 equatorial; C10 on C9 axial; C14 on C13 equatorial | 0.125

O=C[C@@]12C[C@@H]3CSC[C@H](CCO)[C@@H]3[C@@H]1S[C@H](/N=C/[C@@H]1CCSC1)C2:

- 1: O1-C2-C3-C4 -2°; C8-C9-C10-C11 164°; C9-C10-C11-O12 74°; C10-C11-O12-H38 -179°; S15-C16-N17-C18 110° | 0.000
- 2: O1-C2-C3-C4 -6°; C8-C9-C10-C11 170°; C9-C10-C11-O12 -174°; C10-C11-O12-H38 -60°; S15-C16-N17-C18 109° | 0.055
- 3: O1-C2-C3-C4 -4°; C8-C9-C10-C11 -49°; C9-C10-C11-O12 71°; C10-C11-O12-H38 65°; S15-C16-N17-C18 115°; C4 on C5 equatorial; C10 on C9 equatorial; C14 on C13 axial | 0.128
- 4: O1-C2-C3-C4 128°; C8-C9-C10-C11 62°; C9-C10-C11-O12 61°; C10-C11-O12-H38 -72°; S15-C16-N17-C18 117°; C4 on C5 equatorial; C10 on C9 equatorial; C14 on C13 axial | 0.137
- 5: O1-C2-C3-C4 -4°; C8-C9-C10-C11 -51°; C9-C10-C11-O12 73°; C10-C11-O12-H38 -176°; S15-C16-N17-C18 104°; C4 on C5 equatorial; C10 on C9 equatorial; C14 on C13 axial | 0.148

O=C[C@@]12C[C@@H](O)SC[C@@H]3CC[C@]31NCS2:

- 1: O1-C2-C3-C4 -20°; C4-C5-O6-H20 -13°; hydrogen bond O6-H···O1 1.88 Å | 0.000
- 2: O1-C2-C3-C4 9°; C4-C5-O6-H20 -174° | 0.140
- 3: O1-C2-C3-C4 -128°; C4-C5-O6-H20 -179° | 0.144
- 4: O1-C2-C3-C4 -150°; C4-C5-O6-H20 179° | 0.245

O=C[C@@]12C[C@@H](O)SC[C@H]3CC[C@]31NCS2:

- 1: O1-C2-C3-C4 -135°; C4-C5-O6-H20 170°; hydrogen bond N13-H···O1 2.29 Å | 0.000
- 2: O1-C2-C3-C4 7°; C4-C5-O6-H20 172° | 0.061
- 3: O1-C2-C3-C4 2°; C4-C5-O6-H20 -14°; hydrogen bond O6-H···O1 1.80 Å | 0.119